# Bond lengths and angles, calculated (isolated molecules, atoms numbered as in the SMILES, hydrogens last)

## C=CC[C@@H](O)C(=O)CC(=O)OC

| bond | length (Å) |
| --- | --- |
| C1=C2 | 1.332 |
| C2-C3 | 1.496 |
| C3-C4 | 1.527 |
| C4-O5 | 1.408 |
| C4-C6 | 1.526 |
| C6=O7 | 1.208 |
| C6-C8 | 1.524 |
| C8-C9 | 1.507 |
| C9=O10 | 1.212 |
| C9-O11 | 1.329 |
| O11-C12 | 1.437 |

| angle | value (degrees) |
| --- | --- |
| C1-C2-C3 | 123.6 |
| C2-C3-C4 | 111.8 |
| C3-C4-O5 | 107.9 |
| C3-C4-C6 | 108.8 |
| O5-C4-C6 | 113.2 |
| C4-C6-O7 | 120.8 |
| C4-C6-C8 | 118.4 |
| O7-C6-C8 | 120.7 |
| C6-C8-C9 | 110.3 |
| C8-C9-O10 | 124.6 |
| C8-C9-O11 | 112.1 |
| O10-C9-O11 | 123.3 |
| C9-O11-C12 | 114.7 |

## Clc1ncc(C2CC2)cn1

| bond | length (Å) |
| --- | --- |
| Cl1-C2 | 1.725 |
| C2:N3 | 1.323 |
| N3:C4 | 1.334 |
| C4:C5 | 1.391 |
| C5-C6 | 1.477 |
| C6-C7 | 1.509 |
| C7-C8 | 1.496 |
| C5:C9 | 1.393 |
| C9:N10 | 1.333 |
| N10:C2 | 1.325 |
| C8-C6 | 1.509 |

| angle | value (degrees) |
| --- | --- |
| Cl1-C2-N3 | 116.1 |
| Cl1-C2-N10 | 116.0 |
| N3-C2-N10 | 127.9 |
| C2-N3-C4 | 115.2 |
| N3-C4-C5 | 123.4 |
| C4-C5-C6 | 121.3 |
| C4-C5-C9 | 114.9 |
| C6-C5-C9 | 123.8 |
| C5-C6-C7 | 120.4 |
| C5-C6-C8 | 120.3 |
| C7-C6-C8 | 59.4 |
| C6-C7-C8 | 60.3 |
| C7-C8-C6 | 60.3 |
| C5-C9-N10 | 123.2 |

## COC(=O)c1cc(C2CC2)nc([N+](=O)[O-])c1

| bond | length (Å) |
| --- | --- |
| C1-O2 | 1.434 |
| O2-C3 | 1.335 |
| C3=O4 | 1.205 |
| C3-C5 | 1.494 |
| C5:C6 | 1.387 |
| C6:C7 | 1.397 |
| C7-C8 | 1.474 |
| C8-C9 | 1.512 |
| C9-C10 | 1.490 |
| C7:N11 | 1.338 |
| N11:C12 | 1.313 |
| C12-N13 | 1.491 |
| N13=O14 | 1.224 |
| N13-O15 | 1.214 |
| C12:C16 | 1.383 |
| C16:C5 | 1.392 |
| C10-C8 | 1.511 |

| angle | value (degrees) |
| --- | --- |
| C1-O2-C3 | 114.4 |
| O2-C3-O4 | 124.3 |
| O2-C3-C5 | 112.0 |
| O4-C3-C5 | 123.7 |
| C3-C5-C6 | 118.4 |
| C3-C5-C16 | 122.1 |
| C6-C5-C16 | 119.5 |
| C5-C6-C7 | 119.3 |
| C6-C7-C8 | 121.3 |
| C6-C7-N11 | 121.4 |
| C8-C7-N11 | 117.3 |
| C7-C8-C9 | 118.6 |
| C7-C8-C10 | 118.8 |
| C9-C8-C10 | 59.1 |